**Proton affinities of N=C(CCCO)OCC(F)F, computed (gas phase, 298.15 K, ±0.02 eV)**

ion formed             atom  proton affinity (eV)
[NH2+]=C(CCCO)OCC(F)F  N     9.944